**Calculated bonds broken and formed (gas phase, 298.15 K, bond dissociation enthalpies in kJ/mol, ±2 kJ/mol)**

CC=CC(=O)CCC + ClCl (chlorine) → CCl (chloromethane) + CC=CC(=O)CCCl: ΔH -88 kJ/mol
  broken: C-C in CC=CC(=O)CCC 374, Cl-Cl in ClCl (chlorine) 242
  formed: C-Cl in CCl (chloromethane) 350, C-Cl in CC=CC(=O)CCCl 354